Relaxed molecules, computed positions (Å). Atoms in no particular order

20
C7H7F5O
C -0.981 -0.139 -0.843
F -3.536 -1.066 -0.459
C 0.327 0.037 -0.966
C 0.635 1.493 1.172
H -1.618 0.431 -0.183
F -3.331 0.087 -2.254
O -1.608 -1.141 -1.570
F 2.806 -1.471 0.864
H 0.894 -1.230 1.351
F -3.385 -2.065 -2.362
H 0.744 2.531 1.440
C 1.854 -0.738 1.503
C -2.948 -1.043 -1.658
H 2.837 1.155 1.165
H -0.223 1.001 1.607
F 2.149 -0.793 2.832
C 1.883 0.669 1.027
C 1.078 1.052 -0.193
H 1.552 1.811 -0.800
H 0.872 -0.581 -1.669

Bonds of each atom but hydrogen, with their lengths:
C1: C3 1.326, H5 1.080, O7 1.388
F2: C13 1.336
C3: C1 1.326, C18 1.480, H20 1.083
C4: H11 1.078, H15 1.080, C17 1.502, C18 1.501
F6: C13 1.334
O7: C1 1.388, C13 1.346
F8: C12 1.361
F10: C13 1.316
C12: F8 1.361, H9 1.089, F16 1.362, C17 1.486
C13: F2 1.336, F6 1.334, O7 1.346, F10 1.316
F16: C12 1.362
C17: C4 1.502, C12 1.486, H14 1.080, C18 1.511
C18: C3 1.480, C4 1.501, C17 1.511, H19 1.081

Double bond: C1=C3

C3=C1 E: C18 and O7 on opposite sides

SMILES: FC(F)[C@@H]1C[C@@H]1/C=C/OC(F)(F)F

Atoms in the order of the SMILES: F16, C12, F8, C17, C4, C18, C3, C1, O7, C13, F2, F6, F10


17
C6H7NO3
H -0.697 -1.608 0.862
O 1.455 -2.310 1.550
C -0.398 -0.815 0.191
C -1.267 -0.139 -0.514
N 0.979 -0.594 0.153
H 3.613 -0.637 1.778
H -4.005 3.106 -1.001
C 1.843 -1.375 0.882
C -2.736 1.797 -0.606
H 1.335 0.182 -0.375
C -2.159 0.556 -1.178
O -2.434 2.308 0.439
H 3.876 -1.860 0.542
C 3.293 -0.978 0.796
H 3.481 -0.194 0.067
H -2.507 0.254 -2.158
O -3.675 2.308 -1.432

Bonds of each atom but hydrogen, with their lengths:
O2: C8 1.213
C3: H1 1.081, C4 1.307, N5 1.395
C4: C3 1.307, C11 1.311
N5: C3 1.395, C8 1.374, H10 1.004
C8: O2 1.213, N5 1.374, C14 1.506
C9: C11 1.483, O12 1.202, O17 1.351
C11: C4 1.311, C9 1.483, H16 1.083
O12: C9 1.202
C14: H6 1.088, C8 1.506, H13 1.087, H15 1.087
O17: H7 0.965, C9 1.351

Double bonds: O2=C8, C3=C4, C4=C11, C9=O12

SMILES: CC(=O)NC=C=CC(=O)O

Atoms in the order of the SMILES: C14, C8, O2, N5, C3, C4, C11, C9, O12, O17


23
C6H12N2O3
C 1.313 -1.046 2.320
H 0.468 -2.899 1.765
H -2.260 -0.567 -1.633
H -2.881 1.010 -1.115
C 0.724 -2.372 2.683
O 1.263 2.299 -0.152
C -0.769 0.992 -1.592
N 0.815 1.160 1.757
C 0.605 1.427 0.378
H 0.169 -0.748 -2.453
H -0.179 -2.249 3.273
H 1.215 0.681 -2.370
H -0.886 0.050 0.332
O 0.325 -0.119 2.155
H -0.722 2.073 -1.727
O 2.477 -0.790 2.184
N -0.384 0.729 -0.211
H 1.462 -2.953 3.225
C 0.201 0.337 -2.562
H 1.815 1.175 1.944
H -2.513 0.711 -2.817
C -2.194 0.510 -1.797
H -0.062 0.588 -3.589

Bonds of each atom but hydrogen, with their lengths:
C1: C5 1.496, O14 1.365, O16 1.200
C5: C1 1.496, H2 1.089, H11 1.086, H18 1.084
O6: C9 1.214
C7: H15 1.090, N17 1.458, C19 1.520, C22 1.518
N8: C9 1.420, O14 1.426, H20 1.017
C9: O6 1.214, N8 1.420, N17 1.346
O14: C1 1.365, N8 1.426
O16: C1 1.200
N17: C7 1.458, C9 1.346, H13 1.004
C19: C7 1.520, H10 1.091, H12 1.088, H23 1.089
C22: H3 1.091, H4 1.090, C7 1.518, H21 1.087

Double bonds: C1=O16, O6=C9

SMILES: CC(=O)ONC(=O)NC(C)C

Atoms in the order of the SMILES: C5, C1, O16, O14, N8, C9, O6, N17, C7, C19, C22


14
C6H6S2
C -0.606 -0.472 -1.171
H 2.462 0.090 0.155
H -1.401 0.725 1.898
C 0.605 0.466 1.174
C 1.383 0.053 0.094
H 2.575 0.990 2.300
H -2.575 -0.951 -2.319
S -1.295 -1.074 -2.679
C 0.783 -0.410 -1.068
C -0.783 0.406 1.070
C -1.384 -0.060 -0.090
S 1.298 1.061 2.683
H 1.402 -0.727 -1.897
H -2.463 -0.099 -0.151

Bonds of each atom but hydrogen, with their lengths:
C1: S8 1.764, C9 1.394, C11 1.394
C4: C5 1.394, C10 1.393, S12 1.764
C5: H2 1.081, C4 1.394, C9 1.387
S8: C1 1.764, H7 1.335
C9: C1 1.394, C5 1.387, H13 1.082
C10: H3 1.081, C4 1.393, C11 1.387
C11: C1 1.394, C10 1.387, H14 1.081
S12: C4 1.764, H6 1.335

Aromatic bonds: C1:C9, C1:C11, C4:C5, C4:C10, C5:C9, C10:C11

SMILES: Sc1ccc(S)cc1

Atoms in the order of the SMILES: S8, C1, C9, C5, C4, S12, C10, C11


21
C8H10ClNO
C 1.131 -2.019 -1.501
H -2.372 0.474 -0.699
C 1.112 -2.751 -0.324
H 0.836 1.550 0.582
H -1.072 1.318 -1.548
Cl 2.091 -4.173 -0.189
O -1.230 1.605 0.497
H -0.650 3.770 1.737
H -1.061 -0.893 1.475
H 0.134 2.901 -0.334
C -0.451 -1.215 0.642
C -0.452 -0.463 -0.533
C 0.026 2.282 0.562
H 0.332 -2.943 1.661
C 0.327 -2.358 0.754
H 1.756 -2.335 -2.323
H 0.365 -0.291 -2.507
H 0.049 2.544 2.557
N 0.110 3.105 1.720
C 0.346 -0.873 -1.595
C -1.324 0.765 -0.636

Bonds of each atom but hydrogen, with their lengths:
C1: C3 1.386, H16 1.080, C20 1.392
C3: C1 1.386, Cl6 1.732, C15 1.390
Cl6: C3 1.732
O7: C13 1.428, C21 1.414
C11: H9 1.082, C12 1.395, C15 1.387
C12: C11 1.395, C20 1.390, C21 1.510
C13: H4 1.092, O7 1.428, H10 1.094, N19 1.423
C15: C3 1.390, C11 1.387, H14 1.079
N19: H8 1.010, C13 1.423, H18 1.009
C20: C1 1.392, C12 1.390, H17 1.082
C21: H2 1.089, H5 1.096, O7 1.414, C12 1.510

Aromatic bonds: C1:C3, C1:C20, C3:C15, C11:C12, C11:C15, C12:C20

SMILES: NCOCc1ccc(Cl)cc1

Atoms in the order of the SMILES: N19, C13, O7, C21, C12, C20, C1, C3, Cl6, C15, C11


17
C7H7FO2
C 0.596 0.706 1.777
H -2.700 -0.459 -1.334
H -1.896 0.743 0.700
C -1.680 -0.552 -0.993
C 0.529 -1.501 -1.308
C -0.793 -1.346 -1.693
H 1.186 0.052 2.419
C 0.099 -0.027 0.565
C -1.220 0.110 0.141
H 0.929 2.539 -0.153
C 0.967 -0.834 -0.172
H -0.233 1.119 2.352
O 0.750 2.766 0.768
F -1.225 -1.992 -2.787
H 1.184 -2.133 -1.886
O 1.512 1.746 1.455
H 1.995 -0.940 0.148

Bonds of each atom but hydrogen, with their lengths:
C1: H7 1.090, C8 1.501, H12 1.090, O16 1.423
C4: H2 1.080, C6 1.381, C9 1.391
C5: C6 1.386, C11 1.388, H15 1.078
C6: C4 1.381, C5 1.386, F14 1.342
C8: C1 1.501, C9 1.392, C11 1.396
C9: H3 1.082, C4 1.391, C8 1.392
C11: C5 1.388, C8 1.396, H17 1.082
O13: H10 0.965, O16 1.447
F14: C6 1.342
O16: C1 1.423, O13 1.447

Aromatic bonds: C4:C6, C4:C9, C5:C6, C5:C11, C8:C9, C8:C11

SMILES: OOCc1ccc(F)cc1

Atoms in the order of the SMILES: O13, O16, C1, C8, C11, C5, C6, F14, C4, C9


20
C6H11O2P
O -0.896 -1.276 -0.887
H 1.652 0.755 1.352
C -0.890 1.791 -0.910
C 0.950 0.295 0.662
H 0.596 -1.255 2.046
H -0.027 -3.590 0.928
C 1.744 2.633 -0.545
H 2.795 2.394 -0.389
H -1.612 0.995 -1.061
H -1.452 -2.870 1.673
P 0.813 1.101 -0.960
H 1.682 3.320 -1.389
C -0.931 -3.007 0.719
C 0.370 -0.849 1.066
H -0.979 2.505 -1.728
H -1.814 -3.069 -0.958
C -0.514 -1.647 0.210
H 1.355 3.135 0.342
H -1.090 2.304 0.031
O -1.748 -3.666 -0.201

Bonds of each atom but hydrogen, with their lengths:
O1: C17 1.219
C3: H9 1.085, P11 1.838, H15 1.089, H19 1.090
C4: H2 1.087, P11 1.816, C14 1.345
C7: H8 1.089, P11 1.840, H12 1.090, H18 1.091
P11: C3 1.838, C4 1.816, C7 1.840
C13: H6 1.096, H10 1.096, C17 1.511, O20 1.396
C14: C4 1.345, H5 1.085, C17 1.467
C17: O1 1.219, C13 1.511, C14 1.467
O20: C13 1.396, H16 0.966

Double bonds: O1=C17, C4=C14

C4=C14 Z: P11 and C17 on the same side

SMILES: CP(C)/C=C\C(=O)CO

Atoms in the order of the SMILES: C7, P11, C3, C4, C14, C17, O1, C13, O20


16
C6H9N
C -0.501 0.262 -0.867
H -2.171 1.498 -1.213
C 2.088 -1.259 1.920
C 1.155 -0.714 0.937
H -0.359 -1.197 -2.439
H 0.678 0.203 -2.664
H 2.106 -2.346 1.876
H -1.061 0.349 -2.933
C -0.302 -0.117 -2.307
H -1.162 1.042 1.513
C -1.486 1.095 -0.479
H -2.618 1.746 1.073
H 3.098 -0.896 1.737
N -1.664 1.566 0.813
C 0.396 -0.268 0.106
H 1.802 -0.966 2.929

Bonds of each atom but hydrogen, with their lengths:
C1: C9 1.502, C11 1.347, C15 1.426
C3: C4 1.461, H7 1.088, H13 1.089, H16 1.089
C4: C3 1.461, C15 1.211
C9: C1 1.502, H5 1.090, H6 1.091, H8 1.089
C11: C1 1.347, H2 1.082, N14 1.387
N14: H10 1.008, C11 1.387, H12 1.005
C15: C1 1.426, C4 1.211

Double bond: C1=C11
Triple bond: C4#C15

C1=C11 Z: C15 and N14 on the same side

SMILES: CC#C/C(C)=C\N

Atoms in the order of the SMILES: C3, C4, C15, C1, C9, C11, N14